**Vibrations (computed, gas phase, harmonic)**

CO[C@]1(C)CSCS[C@@H]1S(C)(=O)=O, C7H14O3S3

Frequencies (harmonic, cm-1): 52, 81, 138, 150, 171, 183, 199, 212, 218, 250, 258, 271, 290, 306, 316, 340, 369, 376, 407, 450, 506, 530, 567, 686, 720, 739, 761, 794, 814, 824, 839, 892, 941, 970, 977, 981, 1080, 1100, 1142, 1155, 1176, 1182, 1188, 1218, 1228, 1246, 1274, 1311, 1326, 1351, 1368, 1408, 1434, 1454, 1459, 1467, 1479, 1494, 1501, 1505, 1514, 3028, 3046, 3062, 3065, 3071, 3079, 3098, 3123, 3141, 3146, 3152, 3155, 3162, 3198
Zero-point energy: 134.6 kcal/mol
Entropy at 298.15 K (vibrations below 60 cm^-1 counted as 60): 494.1 J/(mol K)
Rotational constants (GHz): 0.749, 0.580, 0.430

CO[C@]1(C)O[C@]1(Cl)N(C)CN(C[N+](=O)[O-])[C@@H]1CCO1, C10H18ClN3O5

Frequencies (harmonic, cm-1): 21, 32, 40, 44, 52, 61, 85, 99, 114, 118, 148, 150, 160, 186, 199, 209, 242, 252, 295, 300, 322, 338, 366, 410, 419, 436, 466, 519, 537, 562, 602, 654, 673, 678, 718, 745, 823, 845, 870, 901, 920, 963, 976, 989, 994, 1015, 1026, 1048, 1075, 1081, 1098, 1120, 1148, 1158, 1176, 1181, 1214, 1220, 1223, 1231, 1258, 1270, 1287, 1297, 1324, 1339, 1343, 1354, 1397, 1410, 1424, 1435, 1454, 1466, 1475, 1479, 1491, 1495, 1499, 1503, 1510, 1514, 1517, 1519, 1533, 1542, 1616, 2986, 2999, 3035, 3050, 3061, 3062, 3089, 3093, 3099, 3108, 3110, 3112, 3136, 3151, 3156, 3161, 3167, 3177
Zero-point energy: 187.3 kcal/mol
Entropy at 298.15 K (vibrations below 60 cm^-1 counted as 60): 632.8 J/(mol K)
Rotational constants (GHz): 0.484, 0.228, 0.193

CO[C@]1(C)O[C@@]1(Cl)N(C)CN(C[N+](=O)[O-])[C@H]1CCO1, C10H18ClN3O5

Frequencies (harmonic, cm-1): 16, 35, 46, 57, 66, 67, 89, 96, 109, 136, 146, 164, 187, 191, 206, 217, 232, 261, 284, 289, 336, 350, 362, 416, 442, 474, 498, 510, 525, 559, 579, 602, 681, 710, 742, 777, 819, 864, 869, 891, 924, 963, 967, 987, 1005, 1010, 1031, 1048, 1082, 1092, 1105, 1120, 1143, 1162, 1173, 1183, 1208, 1216, 1224, 1243, 1257, 1270, 1277, 1283, 1309, 1339, 1348, 1354, 1395, 1403, 1410, 1436, 1447, 1462, 1467, 1477, 1478, 1493, 1495, 1502, 1505, 1512, 1514, 1518, 1521, 1542, 1615, 3004, 3016, 3024, 3034, 3057, 3057, 3060, 3092, 3104, 3105, 3110, 3114, 3131, 3156, 3159, 3166, 3169, 3176
Zero-point energy: 187.5 kcal/mol
Entropy at 298.15 K (vibrations below 60 cm^-1 counted as 60): 626.3 J/(mol K)
Rotational constants (GHz): 0.459, 0.261, 0.208

CO[C@]1(/C=C\c2ccccc2)CCC[C@H]1Sc1cnncn1, C17H19N3OS

Frequencies (harmonic, cm-1): 19, 32, 41, 56, 63, 79, 107, 126, 137, 157, 160, 169, 201, 222, 257, 267, 298, 304, 353, 366, 404, 413, 427, 467, 480, 492, 514, 564, 590, 629, 665, 671, 706, 714, 724, 752, 767, 785, 787, 788, 848, 854, 858, 885, 913, 918, 939, 974, 981, 985, 988, 998, 1002, 1006, 1018, 1049, 1053, 1058, 1068, 1098, 1103, 1127, 1151, 1166, 1172, 1182, 1194, 1196, 1202, 1212, 1229, 1237, 1252, 1254, 1273, 1277, 1298, 1328, 1333, 1337, 1349, 1352, 1363, 1444, 1458, 1473, 1481, 1489, 1491, 1503, 1516, 1517, 1532, 1541, 1576, 1623, 1649, 1689, 3015, 3051, 3067, 3074, 3086, 3108, 3114, 3125, 3128, 3132, 3136, 3154, 3169, 3181, 3188, 3192, 3198, 3205, 3234
Zero-point energy: 209.3 kcal/mol
Entropy at 298.15 K (vibrations below 60 cm^-1 counted as 60): 609.3 J/(mol K)
Rotational constants (GHz): 0.321, 0.258, 0.165

CO[C@]1(/C=C\c2ccccc2)CCC[C@@H]1Sc1cnncn1, C17H19N3OS

Frequencies (harmonic, cm-1): 14, 34, 39, 55, 64, 89, 120, 126, 131, 150, 164, 182, 195, 218, 239, 260, 303, 309, 352, 366, 411, 414, 427, 470, 484, 494, 516, 567, 588, 629, 640, 666, 692, 708, 728, 754, 784, 787, 788, 803, 838, 855, 861, 897, 914, 929, 942, 974, 984, 991, 1000, 1007, 1008, 1018, 1030, 1036, 1050, 1058, 1066, 1096, 1107, 1118, 1145, 1170, 1172, 1183, 1196, 1198, 1205, 1222, 1228, 1245, 1257, 1270, 1274, 1298, 1318, 1331, 1336, 1340, 1346, 1359, 1370, 1447, 1458, 1476, 1482, 1489, 1492, 1503, 1515, 1520, 1532, 1538, 1577, 1623, 1649, 1693, 3016, 3059, 3067, 3076, 3086, 3094, 3107, 3118, 3125, 3130, 3138, 3148, 3170, 3181, 3187, 3192, 3199, 3205, 3224
Zero-point energy: 209.5 kcal/mol
Entropy at 298.15 K (vibrations below 60 cm^-1 counted as 60): 607.9 J/(mol K)
Rotational constants (GHz): 0.310, 0.247, 0.168

CO[C@]1(/C=C/c2ncsn2)CC[C@@H](N(C)C)[C@H](C(F)(F)F)S1, C13H18F3N3OS2

Frequencies (harmonic, cm-1): 27, 30, 40, 44, 56, 76, 91, 110, 123, 144, 159, 171, 184, 200, 227, 236, 247, 276, 293, 299, 310, 324, 340, 370, 391, 409, 438, 443, 499, 501, 510, 523, 552, 564, 589, 625, 681, 688, 704, 732, 760, 809, 828, 841, 851, 855, 870, 877, 896, 916, 965, 971, 994, 1014, 1032, 1058, 1068, 1090, 1102, 1122, 1147, 1152, 1160, 1176, 1187, 1197, 1211, 1220, 1242, 1250, 1258, 1279, 1284, 1307, 1311, 1315, 1346, 1347, 1374, 1384, 1395, 1406, 1435, 1444, 1464, 1477, 1478, 1496, 1497, 1499, 1503, 1514, 1521, 1522, 1536, 1698, 2931, 2939, 2946, 3041, 3052, 3084, 3091, 3097, 3107, 3110, 3115, 3131, 3134, 3141, 3149, 3182, 3204, 3231
Zero-point energy: 195.7 kcal/mol
Entropy at 298.15 K (vibrations below 60 cm^-1 counted as 60): 647.7 J/(mol K)
Rotational constants (GHz): 0.470, 0.115, 0.103